Computed positions (bohr) and forces (hartree/bohr, ±0.00018), distorted molecules. Atoms in the order of the SMILES, hydrogens last

O=C/N=C/C=C/C(=O)O:

Energy above the relaxed shape: 0.0501 hartree

Positions:
O1 -1.104 -5.945 -4.295
C2 -2.869 -4.757 -3.490
N3 -2.744 -3.112 -1.399
C4 -0.896 -1.556 -1.377
C5 -0.509 0.140 0.746
C6 1.158 1.743 1.098
C7 1.795 3.465 2.985
O8 0.442 3.576 4.809
O9 3.872 4.907 2.690
H10 -4.785 -4.929 -4.258
H11 0.436 -1.454 -2.950
H12 -1.823 0.044 2.309
H13 2.769 1.896 -0.744
H14 3.990 5.953 4.182

Forces:
O1 -0.0003 0.0000 0.0003
C2 0.0004 -0.0002 -0.0010
N3 0.0025 0.0031 0.0023
C4 0.0026 0.0002 -0.0041
C5 -0.1097 -0.0779 0.0210
C6 0.1793 0.0621 -0.1344
C7 -0.0108 0.0228 0.0505
O8 -0.0026 0.0128 0.0225
O9 -0.0042 -0.0081 -0.0078
H10 0.0001 0.0002 0.0001
H11 0.0009 0.0007 0.0001
H12 -0.0118 -0.0103 -0.0009
H13 -0.0445 -0.0037 0.0516
H14 -0.0018 -0.0016 -0.0004

CC(C)(C)CCC(=O)O:

Energy above the relaxed shape: 0.1570 hartree

Positions:
C1 -0.843 3.212 1.140
C2 1.047 0.842 1.475
C3 3.288 1.358 0.318
C4 1.312 0.386 4.198
C5 -0.405 -1.337 0.218
C6 -1.176 -1.032 -2.371
C7 -2.290 -3.215 -3.785
O8 -2.901 -5.091 -2.199
O9 -3.088 -3.214 -6.132
H10 0.290 4.784 2.368
H11 -1.084 4.107 -0.766
H12 -2.586 2.878 2.069
H13 3.143 1.997 -1.702
H14 4.694 2.841 1.410
H15 4.497 -0.292 0.201
H16 2.398 2.026 5.239
H17 2.564 -1.296 4.608
H18 -0.897 -0.008 5.080
H19 0.788 -3.223 0.684
H20 -2.318 -1.521 1.375
H21 -2.135 0.707 -2.758
H22 0.462 -0.770 -3.619
H23 -3.914 -4.461 -6.486

Forces:
C1 0.0705 0.0440 0.0288
C2 -0.1344 0.0209 -0.0007
C3 0.1448 0.0544 -0.0516
C4 -0.0226 -0.0094 0.0704
C5 -0.0114 -0.0621 0.0886
C6 0.0341 0.0075 -0.0940
C7 -0.0682 -0.1011 0.1403
O8 0.0282 0.0684 -0.0919
O9 0.1515 0.2293 0.0477
H10 -0.0328 -0.0287 -0.0283
H11 0.0042 -0.0173 0.0152
H12 -0.0182 -0.0032 0.0057
H13 -0.0001 -0.0005 0.0197
H14 -0.0410 -0.0299 -0.0262
H15 0.0042 -0.0093 0.0012
H16 -0.0304 -0.0266 -0.0198
H17 -0.0188 0.0115 -0.0054
H18 0.0693 0.0126 -0.0171
H19 -0.0314 0.0388 -0.0187
H20 0.0404 -0.0029 -0.0181
H21 -0.0165 0.0068 0.0005
H22 0.0132 0.0093 0.0038
H23 -0.1344 -0.2123 -0.0499

CC/C=N\OC(=O)C[Si](C)(C)C:

Energy above the relaxed shape: 0.1857 hartree

Positions:
C1 -7.359 -0.215 4.281
C2 -4.990 -1.835 4.206
C3 -4.319 -2.204 1.519
N4 -2.759 -0.597 0.090
O5 -1.988 1.490 1.632
C6 -0.588 2.633 0.220
O7 0.298 4.490 1.193
C8 0.463 2.064 -2.326
Si9 3.523 0.087 -2.073
C10 4.236 -0.623 -5.163
C11 3.262 -2.579 0.055
C12 5.973 2.556 -0.723
H13 -6.577 2.019 3.580
H14 -9.046 -0.906 3.328
H15 -7.866 0.225 6.173
H16 -5.563 -3.528 5.272
H17 -3.437 -1.010 4.792
H18 -5.048 -3.821 0.300
H19 0.917 3.689 -3.166
H20 -1.003 1.146 -3.543
H21 4.744 0.907 -6.553
H22 6.019 -1.979 -5.396
H23 2.934 -1.779 -6.237
H24 2.297 -2.024 1.804
H25 1.340 -3.909 -0.625
H26 4.769 -3.644 -0.039
H27 7.577 1.361 -0.347
H28 5.478 3.030 1.116
H29 6.345 3.951 -1.822

Forces:
C1 0.0354 0.0907 -0.0151
C2 -0.0863 -0.0470 -0.0407
C3 0.0456 0.0197 -0.0833
N4 -0.0911 -0.0913 0.0712
O5 -0.1008 -0.1185 0.0462
C6 0.1239 0.1226 -0.0665
O7 0.0196 0.0462 0.0152
C8 -0.0479 -0.0984 0.0142
Si9 -0.0132 0.0760 0.0524
C10 0.0703 -0.0448 -0.0999
C11 -0.1586 0.0100 -0.0168
C12 -0.0362 -0.1371 0.0398
H13 -0.0342 -0.0662 0.0094
H14 0.0087 0.0015 -0.0076
H15 -0.0055 -0.0024 0.0201
H16 0.0179 -0.0028 -0.0107
H17 0.0686 0.0459 0.0540
H18 0.0118 0.0242 0.0181
H19 0.0213 0.0680 -0.0259
H20 0.0169 0.0010 0.0076
H21 -0.0069 -0.0064 0.0216
H22 -0.0286 0.0282 0.0125
H23 -0.0149 -0.0010 0.0039
H24 0.0245 -0.0010 0.0075
H25 0.0580 0.0328 0.0061
H26 0.0777 -0.0594 0.0142
H27 0.0184 -0.0021 -0.0077
H28 -0.0188 0.0196 0.0305
H29 0.0245 0.0919 -0.0702

C#CC[C@H]1C[C@@H]1c1ccc(C#N)cc1:

Energy above the relaxed shape: 0.1015 hartree

Positions:
C1 -6.886 -4.834 4.931
C2 -5.777 -2.855 4.386
C3 -4.187 -0.742 3.741
C4 -2.491 -1.217 1.604
C5 -3.527 -0.959 -1.062
C6 -1.712 1.143 0.186
C7 0.779 1.137 -1.026
C8 2.106 -0.958 -1.965
C9 4.615 -0.643 -2.864
C10 5.759 1.564 -2.713
C11 8.414 1.849 -3.779
N12 10.364 1.956 -4.346
C13 4.783 3.780 -1.972
C14 2.142 3.574 -1.071
H15 -8.047 -6.547 5.160
H16 -3.108 -0.258 5.523
H17 -5.479 0.659 3.439
H18 -1.142 -2.738 1.794
H19 -5.453 -0.138 -1.220
H20 -2.909 -2.137 -2.596
H21 -2.466 2.705 0.644
H22 1.375 -2.663 -1.784
H23 5.784 -2.484 -3.345
H24 5.556 5.601 -1.786
H25 1.215 5.319 -0.261

Forces:
C1 0.0053 0.0209 -0.0129
C2 -0.0259 -0.0702 0.0163
C3 0.0231 -0.0286 0.0536
C4 -0.0004 0.0059 -0.0356
C5 -0.0188 0.0436 0.0347
C6 0.0528 -0.1641 -0.0654
C7 0.0475 0.0612 0.0021
C8 0.0441 0.0868 -0.0025
C9 -0.0292 -0.1106 0.0085
C10 0.1136 0.0465 -0.0508
C11 -0.2543 -0.0309 0.0888
N12 0.2271 0.0159 -0.0707
C13 -0.1239 0.0060 0.0473
C14 0.0173 -0.0106 -0.0038
H15 0.0153 0.0227 -0.0002
H16 -0.0077 -0.0006 -0.0204
H17 -0.0252 0.0503 -0.0151
H18 0.0041 0.0036 0.0048
H19 0.0130 -0.0161 0.0004
H20 0.0064 0.0021 -0.0004
H21 -0.0540 0.1128 0.0326
H22 -0.0325 -0.0789 0.0016
H23 -0.0279 0.0445 0.0050
H24 0.0203 0.0121 -0.0059
H25 0.0101 -0.0241 -0.0119

O=C(Cc1ccc(Cl)cc1)C[C@H](O)S:

Energy above the relaxed shape: 0.0061 hartree

Positions:
O1 -4.033 -1.406 2.072
C2 -2.972 0.446 1.214
C3 -0.963 1.819 2.716
C4 1.587 0.897 1.827
C5 3.197 2.449 0.443
C6 5.507 1.557 -0.439
C7 6.192 -0.921 0.066
Cl8 9.058 -2.050 -1.027
C9 4.616 -2.508 1.439
C10 2.319 -1.590 2.309
C11 -3.520 1.430 -1.408
C12 -4.654 -0.540 -3.180
O13 -6.983 -1.429 -2.310
S14 -2.378 -3.025 -3.962
H15 -1.122 3.851 2.417
H16 -1.251 1.392 4.707
H17 2.605 4.578 0.017
H18 6.759 2.765 -1.506
H19 5.185 -4.432 1.811
H20 1.074 -2.819 3.369
H21 -1.797 2.219 -2.212
H22 -4.876 2.978 -1.185
H23 -5.010 0.337 -5.007
H24 -6.687 -2.084 -0.634
H25 -1.902 -3.725 -1.579

Forces:
O1 0.0007 0.0010 -0.0005
C2 -0.0008 -0.0010 0.0006
C3 -0.0005 -0.0005 0.0000
C4 -0.0012 0.0023 -0.0001
C5 -0.0127 0.0471 -0.0094
C6 -0.0002 0.0027 -0.0010
C7 0.0000 0.0000 0.0001
Cl8 -0.0001 0.0000 0.0000
C9 -0.0002 -0.0006 0.0002
C10 0.0004 0.0002 -0.0001
C11 -0.0001 -0.0002 0.0000
C12 0.0000 0.0000 -0.0003
O13 0.0000 -0.0001 0.0003
S14 -0.0001 0.0001 0.0001
H15 0.0003 0.0000 -0.0001
H16 0.0000 0.0000 0.0001
H17 0.0142 -0.0510 0.0102
H18 -0.0001 -0.0003 0.0002
H19 0.0001 0.0000 0.0000
H20 0.0001 0.0002 -0.0001
H21 0.0003 0.0001 -0.0001
H22 0.0000 0.0001 0.0001
H23 0.0000 0.0000 0.0001
H24 -0.0001 0.0001 -0.0003
H25 0.0000 -0.0001 0.0000

CP(C)(=O)CC(N)=O:

Energy above the relaxed shape: 0.2629 hartree

Positions:
C1 -2.284 2.539 -1.408
P2 -0.222 -0.586 -1.542
C3 -2.262 -3.033 -2.547
O4 2.127 -0.180 -2.917
C5 0.378 -1.154 1.847
C6 2.249 0.799 3.176
N7 3.871 1.224 1.970
O8 1.653 1.593 5.366
H9 -3.839 2.151 0.066
H10 -2.603 3.208 -2.796
H11 -0.988 4.034 -0.515
H12 -2.864 -2.075 -4.229
H13 -1.404 -4.649 -2.781
H14 -4.062 -2.971 -1.406
H15 1.462 -3.105 1.757
H16 -1.505 -1.612 3.106
H17 5.407 2.710 2.543
H18 4.658 0.921 -0.047

Forces:
C1 0.1083 -0.1688 0.3639
P2 -0.0392 0.0556 0.0590
C3 -0.0690 0.1046 0.0229
O4 0.0276 -0.0035 -0.0223
C5 -0.0178 -0.0497 0.0231
C6 -0.4117 -0.1138 0.2799
N7 0.5048 0.1783 -0.3201
O8 0.0151 -0.0092 -0.0341
H9 0.0189 0.0106 -0.0323
H10 -0.0936 0.1408 -0.3297
H11 -0.0128 -0.0275 -0.0030
H12 -0.0043 -0.0108 -0.0246
H13 0.0393 -0.0882 -0.0137
H14 0.0243 -0.0099 -0.0046
H15 -0.0190 0.0350 0.0043
H16 0.0490 0.0188 -0.0332
H17 -0.0604 -0.0498 0.0007
H18 -0.0594 -0.0125 0.0638